## Computed conformers (gas phase, atoms numbered as in the SMILES, hydrogens last, ±0.1 kcal/mol)

### Oc1nc(Br)cs1

conformer: shape | energy above the lowest (kcal/mol)
- 1: H8-O1-C2-N3 0° | 0.00
- 2: H8-O1-C2-N3 -180° | 4.03

### CCO[C@]1([C@H](O)CO)N[C@H]([N+](=O)[O-])C[C@H]1NN

- 1: C1-C2-O3-C4 162°; C2-O3-C4-C5 160°; O3-C4-C5-O6 -65°; C4-C5-O6-H24 54°; C4-C5-C7-O8 62° | 0.00
- 2: C1-C2-O3-C4 176°; C2-O3-C4-C5 162°; O3-C4-C5-O6 165°; C4-C5-O6-H24 -59°; C4-C5-C7-O8 35°; hydrogen bond O8-H···O3 2.02 Å; hydrogen bond N16-H···O8 1.98 Å | 0.89
- 3: C1-C2-O3-C4 -170°; C2-O3-C4-C5 170°; O3-C4-C5-O6 -175°; C4-C5-O6-H24 -43°; C4-C5-C7-O8 62°; hydrogen bond N16-H···O8 1.91 Å | 1.92
- 4: C1-C2-O3-C4 -155°; C2-O3-C4-C5 175°; O3-C4-C5-O6 -172°; C4-C5-O6-H24 -168°; C4-C5-C7-O8 -177°; hydrogen bond O6-H···O8 2.23 Å | 3.97
- 5: C1-C2-O3-C4 157°; C2-O3-C4-C5 68°; O3-C4-C5-O6 -175°; C4-C5-O6-H24 -170°; C4-C5-C7-O8 176°; hydrogen bond O6-H···O8 2.24 Å; hydrogen bond N16-H···O6 2.13 Å | 5.14

### CCO[C@]1([C@H](O)CO)N[C@@H]([N+](=O)[O-])C[C@@H]1NN

- 1: C1-C2-O3-C4 -73°; C2-O3-C4-C5 98°; O3-C4-C5-O6 177°; C4-C5-O6-H24 -101°; C4-C5-C7-O8 79°; hydrogen bond O6-H···O8 2.09 Å | 0.00
- 2: C1-C2-O3-C4 173°; C2-O3-C4-C5 56°; O3-C4-C5-O6 -80°; C4-C5-O6-H24 -98°; C4-C5-C7-O8 73°; hydrogen bond O6-H···O8 2.10 Å; hydrogen bond O8-H···O12 2.04 Å | 1.10
- 3: C1-C2-O3-C4 -72°; C2-O3-C4-C5 98°; O3-C4-C5-O6 177°; C4-C5-O6-H24 -99°; C4-C5-C7-O8 76°; hydrogen bond O6-H···O8 2.13 Å | 2.30
- 4: C1-C2-O3-C4 158°; C2-O3-C4-C5 63°; O3-C4-C5-O6 179°; C4-C5-O6-H24 -164°; C4-C5-C7-O8 175°; hydrogen bond O6-H···O8 2.21 Å | 3.85
- 5: C1-C2-O3-C4 159°; C2-O3-C4-C5 62°; O3-C4-C5-O6 -168°; C4-C5-O6-H24 -175°; C4-C5-C7-O8 -58° | 5.94

### O=[N+]([O-])C/C=N/CCc1ccccc1

- 1: O1-N2-C4-C5 -70°; N2-C4-C5-N6 -119°; C5-N6-C7-C8 -99°; N6-C7-C8-C9 66°; C7-C8-C9-C10 -92° | 0.00
- 2: O1-N2-C4-C5 -44°; N2-C4-C5-N6 -129°; C5-N6-C7-C8 107°; N6-C7-C8-C9 -65°; C7-C8-C9-C10 95° | 0.89
- 3: O1-N2-C4-C5 55°; N2-C4-C5-N6 128°; C5-N6-C7-C8 121°; N6-C7-C8-C9 177°; C7-C8-C9-C10 94° | 2.01
- 4: O1-N2-C4-C5 -54°; N2-C4-C5-N6 -128°; C5-N6-C7-C8 120°; N6-C7-C8-C9 175°; C7-C8-C9-C10 -81° | 2.13